# Bond dissociation enthalpy by substituent, calculated (isolated molecules, 298.15 K, ±0.02 eV)

| substituent | molecule | product | bond dissociation enthalpy (eV) |
| --- | --- | --- | --- |
| phenyl | CC(=O)COCc1ccccc1 | CC(=O)CO[CH]c1ccccc1 + [H] | 3.708 |
| ethynyl | C#CCOCC(C)=O | C#C[CH]OCC(C)=O + [H] | 3.727 |
| carboxy | CC(=O)COCC(=O)O | CC(=O)CO[CH]C(=O)O + [H] | 3.760 |
| methoxycarbonyl | COC(=O)COCC(C)=O | COC(=O)[CH]OCC(C)=O + [H] | 3.869 |
| cyano | CC(=O)COCC#N | CC(=O)CO[CH]C#N + [H] | 3.870 |
| nitro | CC(=O)COC[N+](=O)[O-] | CC(=O)CO[CH][N+](=O)[O-] + [H] | 4.011 |
| methyl | CCOCC(C)=O | C[CH]OCC(C)=O + [H] | 4.144 |
| acetamido | CC(=O)COCNC(C)=O | CC(=O)CO[CH]NC(C)=O + [H] | 4.163 |
| isopropyl | CC(=O)COCC(C)C | CC(=O)CO[CH]C(C)C + [H] | 4.164 |
| H | COCC(C)=O | [CH2]OCC(C)=O + [H] | 4.198 |
| methoxy | COCOCC(C)=O | CO[CH]OCC(C)=O + [H] | 4.215 |
| bromo | CC(=O)COCBr | CC(=O)CO[CH]Br + [H] | 4.225 |

| substituent | molecule | product | bond dissociation enthalpy (eV) |
| --- | --- | --- | --- |
| aminomethyl | CN(C=O)CCN | CN([C]=O)CCN + [H] | 4.083 |
| dimethylamino | CN(C)CN(C)C=O | CN(C)CN(C)[C]=O + [H] | 4.084 |
| trimethylsilyl | CN(C=O)C[Si](C)(C)C | CN([C]=O)C[Si](C)(C)C + [H] | 4.089 |
| silyl | CN(C=O)C[SiH3] | CN([C]=O)C[SiH3] + [H] | 4.100 |
| 4-fluorophenyl | CN(C=O)Cc1ccc(F)cc1 | CN([C]=O)Cc1ccc(F)cc1 + [H] | 4.100 |
| 4-chlorophenyl | CN(C=O)Cc1ccc(Cl)cc1 | CN([C]=O)Cc1ccc(Cl)cc1 + [H] | 4.101 |
| 2-oxopropyl | CC(=O)CCN(C)C=O | CC(=O)CCN(C)[C]=O + [H] | 4.103 |
| fluoro | CN(C=O)CF | CN([C]=O)CF + [H] | 4.108 |
| chloro | CN(C=O)CCl | CN([C]=O)CCl + [H] | 4.114 |
| acetamido | CC(=O)NCN(C)C=O | CC(=O)NCN(C)[C]=O + [H] | 4.131 |
| hydroxymethyl | CN(C=O)CCO | CN([C]=O)CCO + [H] | 4.132 |
| methylsulfonyl | CN(C=O)CS(C)(=O)=O | CN([C]=O)CS(C)(=O)=O + [H] | 4.153 |

| substituent | molecule | product | bond dissociation enthalpy (eV) |
| --- | --- | --- | --- |
| tert-butyl | COc1ccccc1C(C)(C)C | COc1ccc[c]c1C(C)(C)C + [H] | 4.791 |
| isopropyl | COc1ccccc1C(C)C | COc1ccc[c]c1C(C)C + [H] | 4.837 |
| cyclopropyl | COc1ccccc1C1CC1 | COc1ccc[c]c1C1CC1 + [H] | 4.847 |
| vinyl | C=Cc1ccccc1OC | C=Cc1[c]cccc1OC + [H] | 4.859 |
| methyl | COc1ccccc1C | COc1ccc[c]c1C + [H] | 4.878 |
| benzyl | COc1ccccc1Cc1ccccc1 | COc1ccc[c]c1Cc1ccccc1 + [H] | 4.879 |
| mercapto | COc1ccccc1S | COc1ccc[c]c1S + [H] | 4.907 |
| methoxycarbonyl | COC(=O)c1ccccc1OC | COC(=O)c1[c]cccc1OC + [H] | 4.917 |
| acetamido | COc1ccccc1NC(C)=O | COc1ccc[c]c1NC(C)=O + [H] | 4.920 |
| ethynyl | C#Cc1ccccc1OC | C#Cc1[c]cccc1OC + [H] | 4.938 |
| acetoxy | COc1ccccc1OC(C)=O | COc1ccc[c]c1OC(C)=O + [H] | 4.970 |
| methylsulfonyl | COc1ccccc1S(C)(=O)=O | COc1ccc[c]c1S(C)(=O)=O + [H] | 4.988 |